Bond dissociation enthalpy by substituent, calculated (isolated molecules, 298.15 K, ±2 kJ/mol):

substituent,molecule,product,bond dissociation enthalpy (kJ/mol)
tert-butyl,CC(C)(C)c1cnc(Br)cn1,CC(C)(C)c1cnc(Br)[c]n1 + [H],451
dimethylamino,CN(C)c1cnc(Br)cn1,CN(C)c1cnc(Br)[c]n1 + [H],452
isopropyl,CC(C)c1cnc(Br)cn1,CC(C)c1cnc(Br)[c]n1 + [H],453
vinyl,C=Cc1cnc(Br)cn1,C=Cc1cnc(Br)[c]n1 + [H],453
ethyl,CCc1cnc(Br)cn1,CCc1cnc(Br)[c]n1 + [H],453
phenyl,Brc1cnc(-c2ccccc2)cn1,Brc1[c]nc(-c2ccccc2)cn1 + [H],453
cyclopropyl,Brc1cnc(C2CC2)cn1,Brc1[c]nc(C2CC2)cn1 + [H],454
benzyl,Brc1cnc(Cc2ccccc2)cn1,Brc1[c]nc(Cc2ccccc2)cn1 + [H],454
ethynyl,C#Cc1cnc(Br)cn1,C#Cc1cnc(Br)[c]n1 + [H],455
H,Brc1cnccn1,Brc1[c]nccn1 + [H],455
methoxycarbonyl,COC(=O)c1cnc(Br)cn1,COC(=O)c1cnc(Br)[c]n1 + [H],455
amino,Nc1cnc(Br)cn1,Nc1cnc(Br)[c]n1 + [H],456
acetyl,CC(=O)c1cnc(Br)cn1,CC(=O)c1cnc(Br)[c]n1 + [H],456
methylthio,CSc1cnc(Br)cn1,CSc1cnc(Br)[c]n1 + [H],456
mercapto,Sc1cnc(Br)cn1,Sc1cnc(Br)[c]n1 + [H],457
acetamido,CC(=O)Nc1cnc(Br)cn1,CC(=O)Nc1cnc(Br)[c]n1 + [H],457
formyl,O=Cc1cnc(Br)cn1,O=Cc1cnc(Br)[c]n1 + [H],458
methoxy,COc1cnc(Br)cn1,COc1cnc(Br)[c]n1 + [H],458
hydroxymethyl,OCc1cnc(Br)cn1,OCc1cnc(Br)[c]n1 + [H],458
carbamoyl,NC(=O)c1cnc(Br)cn1,NC(=O)c1cnc(Br)[c]n1 + [H],458
cyano,N#Cc1cnc(Br)cn1,N#Cc1cnc(Br)[c]n1 + [H],459
acetoxy,CC(=O)Oc1cnc(Br)cn1,CC(=O)Oc1cnc(Br)[c]n1 + [H],459
bromo,Brc1cnc(Br)cn1,Brc1[c]nc(Br)cn1 + [H],459
chloro,Clc1cnc(Br)cn1,Clc1cnc(Br)[c]n1 + [H],459
trifluoromethyl,FC(F)(F)c1cnc(Br)cn1,FC(F)(F)c1cnc(Br)[c]n1 + [H],459
methylsulfonyl,CS(=O)(=O)c1cnc(Br)cn1,CS(=O)(=O)c1cnc(Br)[c]n1 + [H],460
hydroxy,Oc1cnc(Br)cn1,Oc1cnc(Br)[c]n1 + [H],460
fluoro,Fc1cnc(Br)cn1,Fc1cnc(Br)[c]n1 + [H],461
nitro,O=[N+]([O-])c1cnc(Br)cn1,O=[N+]([O-])c1cnc(Br)[c]n1 + [H],462
carboxy,O=C(O)c1cnc(Br)cn1,O=C(O)c1cnc(Br)[c]n1 + [H],462